# Acidities (computed, gas phase, 298.15 K, from a machine-learned potential, ±0.02 eV)

## C#CC=COC(C=C)SC

ion formed,atom,deprotonation enthalpy (eV)
[C-]#CC=COC(C=C)SC,C,16.113

## C#CC=COC(C=C)[N+](=O)[O-]

ion formed,atom,deprotonation enthalpy (eV)
C#CC=CO[C-](C=C)[N+](=O)[O-],C,14.578
[C-]#CC=COC(C=C)[N+](=O)[O-],C,15.716

## C#CCC(C=C)OC=COC(C)=O

ion formed,atom,deprotonation enthalpy (eV)
C#CCC(C=C)OC=COC([CH2-])=O,C,15.598
[C-]#CCC(C=C)OC=COC(C)=O,C,16.126

## C=CC(C#CC)OC=CC(N)=O

ion formed,atom,deprotonation enthalpy (eV)
C=CC(C#CC)OC=CC([NH-])=O,N,15.566

## C=CC(C#CC)OC=CCCO

ion formed,atom,deprotonation enthalpy (eV)
C=CC(C#CC)OC=CCC[O-],O,16.067

## C=CC(C#N)OC=COc1ccccc1

ion formed,atom,deprotonation enthalpy (eV)
C=C[C-](C#N)OC=COc1ccccc1,C,15.024